Conformers (calculated, isolated molecules, atoms numbered as in the SMILES, hydrogens last, from a machine-learned potential, ±0.4 kJ/mol)

**C#CCc1ncccc1N(C)C**

| conformer | shape | ΔE (kJ/mol) |
| --- | --- | --- |
| 1 | C2-C3-C4-N5 -80°; C8-C9-N10-C11 109° | 0.00 |
| 2 | C2-C3-C4-N5 -43°; C8-C9-N10-C11 20° | 7.08 |

**C#CCc1ncccc1OC(C)=O**

| conformer | shape | ΔE (kJ/mol) |
| --- | --- | --- |
| 1 | C2-C3-C4-N5 -118°; C8-C9-O10-C11 68°; C9-O10-C11-C12 173° | 0.00 |
| 2 | C2-C3-C4-N5 -131°; C8-C9-O10-C11 -117°; C9-O10-C11-C12 -176° | 1.75 |
| 3 | C2-C3-C4-N5 -40°; C8-C9-O10-C11 -111°; C9-O10-C11-C12 -179° | 9.71 |
| 4 | C2-C3-C4-N5 -107°; C8-C9-O10-C11 80°; C9-O10-C11-C12 0° | 17.96 |

**C#Cc1cccnc1B(O)O**

| conformer | shape | ΔE (kJ/mol) |
| --- | --- | --- |
| 1 | N7-C8-B9-O10 0°; C8-B9-O10-H16 0°; C8-B9-O11-H17 0°; hydrogen bond O10-H···N7 2.14 Å | 0.00 |
| 2 | N7-C8-B9-O10 0°; C8-B9-O10-H16 0°; C8-B9-O11-H17 -179°; hydrogen bond O10-H···N7 2.12 Å | 4.36 |
| 3 | N7-C8-B9-O10 -1°; C8-B9-O10-H16 180°; C8-B9-O11-H17 0° | 17.50 |

**C#Cc1cccnc1C(=O)OO**

| conformer | shape | ΔE (kJ/mol) |
| --- | --- | --- |
| 1 | N7-C8-C9-O10 -156°; C8-C9-O11-O12 -180°; C9-O11-O12-H17 -1°; hydrogen bond O12-H···O10 1.83 Å | 0.00 |
| 2 | N7-C8-C9-O10 -132°; C8-C9-O11-O12 20°; C9-O11-O12-H17 -69°; hydrogen bond O12-H···N7 2.01 Å | 16.47 |
| 3 | N7-C8-C9-O10 -64°; C8-C9-O11-O12 -7°; C9-O11-O12-H17 100° | 22.97 |

**C#Cc1cccnc1CF**

| conformer | shape | ΔE (kJ/mol) |
| --- | --- | --- |
| 1 | N7-C8-C9-F10 108° | 0.00 |
| 2 | N7-C8-C9-F10 1° | 5.89 |

**C#Cc1cccnc1P(C)(C)=O**

| conformer | shape | ΔE (kJ/mol) |
| --- | --- | --- |
| 1 | N7-C8-P9-C10 2° | 0.00 |
| 2 | N7-C8-P9-C10 -124° | 13.90 |